Geometry, computed (isolated molecules, Å, at the energy minimum)

Cc1ccc(/C=C/C2CCC2)cc1, C13H16:

Rotational constants (GHz): 3.199, 0.270, 0.259

29
Cc1ccc(/C=C/C2CCC2)cc1
C -3.5390 3.3361 -2.1922
C -2.5224 2.3181 -1.7609
C -1.7588 2.5060 -0.6075
C -0.8378 1.5568 -0.1903
C -0.6467 0.3752 -0.9142
C 0.3076 -0.6635 -0.5109
C 0.9107 -0.7693 0.6797
C 1.8689 -1.8411 1.0458
C 3.2328 -1.4405 1.6679
C 3.1232 -2.6639 2.6022
C 1.6038 -2.6657 2.3332
C -1.4015 0.1956 -2.0759
C -2.3246 1.1476 -2.4897
H -3.2921 4.3243 -1.8088
H -4.5307 3.0747 -1.8202
H -3.5998 3.3955 -3.2776
H -1.8805 3.4164 -0.0344
H -0.2496 1.7459 0.6969
H 0.5179 -1.4198 -1.2615
H 0.6960 -0.0426 1.4589
H 2.0287 -2.5125 0.2001
H 4.0888 -1.3694 1.0006
H 3.1363 -0.5082 2.2254
H 3.6031 -3.5382 2.1652
H 3.4577 -2.5519 3.6305
H 1.0948 -3.6207 2.2234
H 1.0720 -2.0604 3.0680
H -1.2625 -0.7050 -2.6603
H -2.8963 0.9804 -3.3937

Cc1ccc(/C=C/OC(F)(F)F)cc1, C10H9F3O:

Rotational constants (GHz): 2.420, 0.229, 0.219

23
Cc1ccc(/C=C/OC(F)(F)F)cc1
C 1.8522 0.1375 3.7848
C 1.0541 0.0047 2.5196
C 1.6755 0.0508 1.2709
C 0.9503 -0.1059 0.0994
C -0.4339 -0.3000 0.1363
C -1.2515 -0.4346 -1.0716
C -0.8686 -0.0497 -2.2851
O -1.7172 -0.2652 -3.3623
C -1.3765 0.3667 -4.4999
F -1.3303 1.6913 -4.3489
F -2.2780 0.0756 -5.4145
F -0.1766 -0.0122 -4.9482
C -1.0545 -0.3583 1.3860
C -0.3225 -0.2057 2.5564
H 2.7568 0.7193 3.6180
H 2.1525 -0.8426 4.1577
H 1.2713 0.6237 4.5665
H 2.7458 0.2030 1.2163
H 1.4712 -0.0937 -0.8483
H -2.2420 -0.8581 -0.9622
H 0.0758 0.4168 -2.5212
H -2.1241 -0.5143 1.4387
H -0.8297 -0.2491 3.5115